# Geometry of c1nnc2c(n1)CN[C@@H]1CCOC[C@@H]21, C9H12N4O (computed, isolated molecules, Å, at the energy minimum)

26
C9H12N4O
C 3.5839 1.0136 1.1227
N 3.6218 -0.2364 0.6823
N 2.4641 -0.8170 0.3601
C 1.3390 -0.1263 0.4942
C 1.3562 1.2046 0.9495
N 2.5001 1.7848 1.2693
C 0.1007 2.0242 1.0433
N -1.0798 1.1745 0.9764
C -1.0078 0.2672 -0.1595
C -2.3291 -0.4162 -0.4486
C -2.1271 -1.4516 -1.5465
O -1.1327 -2.3978 -1.2028
C 0.1289 -1.7914 -0.9924
C 0.0395 -0.7944 0.1547
H 4.5388 1.4477 1.3821
H 0.1179 2.5728 1.9836
H 0.1462 2.7634 0.2297
H -1.9098 1.7495 0.9160
H -0.6853 0.7985 -1.0738
H -3.0806 0.3117 -0.7647
H -2.6864 -0.9040 0.4599
H -1.8489 -0.9510 -2.4832
H -3.0379 -2.0193 -1.7205
H 0.8310 -2.5868 -0.7653
H 0.4643 -1.2848 -1.9071
H -0.3070 -1.3355 1.0405

Rotational constants (GHz): 1.446, 0.543, 0.408